**Reaction energies, computed (gas phase, 298.15 K, from a machine-learned potential, ±0.7 kcal/mol)**

| reaction | type | heat of reaction (kcal/mol) |
| --- | --- | --- |
| CCCC=CC(=O)COC(C)=O + methane (C) = CC(=O)OCC=O + CC=CCCC | exchange of groups with methane | 11.3 |
| CSCOC(=O)NCC#N + hydrogen peroxide (OO) = CS(=O)COC(=O)NCC#N + water (O) | oxidation of the sulfur atom with hydrogen peroxide | -48.1 |
| COP(=O)(OC)OCC=CCC(C)(C)C + hydrogen chloride (Cl) = COP(=O)(OC)OCC(Cl)CCC(C)(C)C | addition of hydrogen chloride to the C=C bond | -12.8 |
| OCNCC(F)(F)F + chlorine (ClCl) = OC(Cl)NCC(F)(F)F + hydrogen chloride (Cl) | chlorination of a saturated carbon | -34.3 |
| CSCC(O)CS(C)(=O)=O + methane (C) = dimethyl sulfone (CS(C)(=O)=O) + CSCC(C)O | exchange of groups with methane | 3.6 |
| COCC(O)C=CC1CC1 + methane (C) = CCOC + OCC=CC1CC1 | exchange of groups with methane | 8.5 |
| C=CC=C(C(=O)OC)C(=O)OC + chlorine (ClCl) = C=CC=C(C(=O)OC)C(=O)OCCl + hydrogen chloride (Cl) | chlorination of a saturated carbon | -28.1 |
| N#Cc1cc(CO)on1 + methane (C) = hydrogen cyanide (C#N) + Cc1cc(CO)on1 | exchange of groups with methane | 1.0 |